## Effects of one substituent, calculated (gas phase, 298.15 K, from a machine-learned potential, ±0.5 kcal/mol)

### Bond dissociation enthalpy

substituent: molecule | product | bond dissociation enthalpy (kcal/mol)
H: CNCOC | CN[CH]OC + [H] | 94.1
methyl: CCNCOC | CCN[CH]OC + [H] | 94.2
carboxy: COCNCC(=O)O | CO[CH]NCC(=O)O + [H] | 94.2
methoxy: COCNCOC | CO[CH]NCOC + [H] | 94.3
cyano: COCNCC#N | CO[CH]NCC#N + [H] | 94.5
isopropyl: COCNCC(C)C | CO[CH]NCC(C)C + [H] | 94.5
ethynyl: C#CCNCOC | C#CCN[CH]OC + [H] | 94.6
acetamido: COCNCNC(C)=O | CO[CH]NCNC(C)=O + [H] | 94.8
ethyl: CCCNCOC | CCCN[CH]OC + [H] | 95.1
amino: COCNCN | CO[CH]NCN + [H] | 95.1
nitro: COCNC[N+](=O)[O-] | CO[CH]NC[N+](=O)[O-] + [H] | 95.5
methoxycarbonyl: COCNCC(=O)OC | CO[CH]NCC(=O)OC + [H] | 95.6

formyl: O=CCOC(=O)NCCl | [CH2]C=O + [O]C(=O)NCCl | 81.5
methylthio: CSCOC(=O)NCCl | [CH2]SC + [O]C(=O)NCCl | 82.0
carboxy: O=C(O)COC(=O)NCCl | [CH2]C(=O)O + [O]C(=O)NCCl | 84.4
methoxycarbonyl: COC(=O)COC(=O)NCCl | [CH2]C(=O)OC + [O]C(=O)NCCl | 84.8
mercapto: O=C(NCCl)OCS | [O]C(=O)NCCl + [CH2]S | 85.0
carbamoyl: NC(=O)COC(=O)NCCl | [CH2]C(N)=O + [O]C(=O)NCCl | 86.5
trifluoromethyl: O=C(NCCl)OCC(F)(F)F | [O]C(=O)NCCl + [CH2]C(F)(F)F | 88.0
H: COC(=O)NCCl | [CH3] + [O]C(=O)NCCl | 89.3
methylsulfonyl: CS(=O)(=O)COC(=O)NCCl | [CH2]S(C)(=O)=O + [O]C(=O)NCCl | 89.6
amino: NCOC(=O)NCCl | [CH2]N + [O]C(=O)NCCl | 89.7
ethyl: CCCOC(=O)NCCl | [CH2]CC + [O]C(=O)NCCl | 91.5
hydroxy: O=C(NCCl)OCO | [O]C(=O)NCCl + [CH2]O | 95.1

### Proton affinity

substituent: molecule | product | proton affinity (kcal/mol)
cyano: N#Cc1cccc(NC(=O)CO)c1 | N#Cc1cccc(NC(=[OH+])CO)c1 | 204.0
bromo: O=C(CO)Nc1cccc(Br)c1 | OCC(=[OH+])Nc1cccc(Br)c1 | 208.5
mercapto: O=C(CO)Nc1cccc(S)c1 | OCC(=[OH+])Nc1cccc(S)c1 | 210.4
vinyl: C=Cc1cccc(NC(=O)CO)c1 | C=Cc1cccc(NC(=[OH+])CO)c1 | 211.9
methyl: Cc1cccc(NC(=O)CO)c1 | Cc1cccc(NC(=[OH+])CO)c1 | 212.9
H: O=C(CO)Nc1ccccc1 | OCC(=[OH+])Nc1ccccc1 | 213.4
carbamoyl: NC(=O)c1cccc(NC(=O)CO)c1 | NC(=O)c1cccc(NC(=[OH+])CO)c1 | 213.6
phenyl: O=C(CO)Nc1cccc(-c2ccccc2)c1 | OCC(=[OH+])Nc1cccc(-c2ccccc2)c1 | 216.1
isopropyl: CC(C)c1cccc(NC(=O)CO)c1 | CC(C)c1cccc(NC(=[OH+])CO)c1 | 216.3
tert-butyl: CC(C)(C)c1cccc(NC(=O)CO)c1 | CC(C)(C)c1cccc(NC(=[OH+])CO)c1 | 216.7
benzyl: O=C(CO)Nc1cccc(Cc2ccccc2)c1 | OCC(=[OH+])Nc1cccc(Cc2ccccc2)c1 | 218.5
acetoxy: CC(=O)Oc1cccc(NC(=O)CO)c1 | CC(=O)Oc1cccc(NC(=[OH+])CO)c1 | 218.5